# Computed torsional profiles of CC(=O)C1=CCC1 (gas phase, the rest relaxed at each angle, atoms numbered as in the SMILES, hydrogens last, ±0.1 kcal/mol)

| C1-C2-C4-C5 angle (degrees) | relative energy (kcal/mol) |
| --- | --- |
| 0 | 0.0 |
| 30 | 0.9 |
| 60 | 3.6 |
| 90 | 6.1 |
| 120 | 4.4 |
| 150 | 2.2 |
| 180 | 1.5 |
| 210 | 2.2 |
| 240 | 4.4 |
| 270 | 6.1 |
| 300 | 3.6 |
| 330 | 0.9 |